## Imine formation with methylamine with CN by substituent (calculated, isolated molecules, 298.15 K, machine-learned potential, ±0.03 eV)

substituent	molecule	product	reaction enthalpy (eV)
trifluoromethyl	COCC(=O)CC(F)(F)F	CN=C(COC)CC(F)(F)F + O	-0.107
ethynyl	C#CCC(=O)COC	C#CCC(COC)=NC + O	-0.063
phenyl	COCC(=O)Cc1ccccc1	CN=C(COC)Cc1ccccc1 + O	-0.026
benzyl	COCC(=O)CCc1ccccc1	CN=C(CCc1ccccc1)COC + O	-0.010
ethyl	CCCC(=O)COC	CCCC(COC)=NC + O	0.005